Bond dissociation enthalpies of O=C(OO)C1CCCC1, computed (gas phase, 298.15 K, some bonds left out, from a machine-learned potential, ±0.5 kcal/mol)

{"bond": "C-O", "radicals_formed": "O=[C]C1CCCC1 + [O]O", "bond_dissociation_enthalpy_kcal_per_mol": 83.0}
{"bond": "O-O", "radicals_formed": "[O]C(=O)C1CCCC1 + [OH]", "bond_dissociation_enthalpy_kcal_per_mol": 46.1}
{"bond": "O-H", "radicals_formed": "[O]OC(=O)C1CCCC1 + [H]", "bond_dissociation_enthalpy_kcal_per_mol": 96.9}
{"bond": "C-H", "radicals_formed": "O=C(OO)[C]1CCCC1 + [H]", "bond_dissociation_enthalpy_kcal_per_mol": 88.7}
{"bond": "C-H", "radicals_formed": "O=C(OO)C1[CH]CCC1 + [H]", "bond_dissociation_enthalpy_kcal_per_mol": 97.1}
{"bond": "C-H", "radicals_formed": "O=C(OO)C1C[CH]CC1 + [H]", "bond_dissociation_enthalpy_kcal_per_mol": 96.6}